Conformers (calculated, isolated molecules, atoms numbered as in the SMILES, hydrogens last, ±0.4 kJ/mol)

**C=C[C@@H](N/C=C/c1ccco1)C(N)=O**

conformer: shape | ΔE (kJ/mol)
1: C1-C2-C3-N4 126°; C2-C3-N4-C5 -73°; C3-N4-C5-C6 -154°; C5-C6-C7-C8 179°; C2-C3-C12-N13 40° | 0.00
2: C1-C2-C3-N4 15°; C2-C3-N4-C5 60°; C3-N4-C5-C6 13°; C5-C6-C7-C8 179°; C2-C3-C12-N13 -162° | 3.73
3: C1-C2-C3-N4 -11°; C2-C3-N4-C5 -167°; C3-N4-C5-C6 149°; C5-C6-C7-C8 179°; C2-C3-C12-N13 -100° | 4.64
4: C1-C2-C3-N4 -7°; C2-C3-N4-C5 -80°; C3-N4-C5-C6 17°; C5-C6-C7-C8 -178°; C2-C3-C12-N13 -90° | 6.95
5: C1-C2-C3-N4 109°; C2-C3-N4-C5 59°; C3-N4-C5-C6 19°; C5-C6-C7-C8 180°; C2-C3-C12-N13 -168° | 7.47

**C=C[C@@H](N/C=C\c1ccco1)C(N)=O**

1: C1-C2-C3-N4 127°; C2-C3-N4-C5 -71°; C3-N4-C5-C6 -159°; C5-C6-C7-C8 -180°; C2-C3-C12-N13 42° | 0.00
2: C1-C2-C3-N4 14°; C2-C3-N4-C5 59°; C3-N4-C5-C6 -160°; C5-C6-C7-C8 -179°; C2-C3-C12-N13 -153° | 0.85
3: C1-C2-C3-N4 130°; C2-C3-N4-C5 -168°; C3-N4-C5-C6 156°; C5-C6-C7-C8 -179°; C2-C3-C12-N13 -90° | 1.90
4: C1-C2-C3-N4 127°; C2-C3-N4-C5 -73°; C3-N4-C5-C6 -160°; C5-C6-C7-C8 -15°; C2-C3-C12-N13 41° | 2.97
5: C1-C2-C3-N4 10°; C2-C3-N4-C5 -83°; C3-N4-C5-C6 157°; C5-C6-C7-C8 19°; C2-C3-C12-N13 -139° | 4.05

**COCC(=O)/C=C(/O)c1cccs1**

1: C1-O2-C3-C4 74°; O2-C3-C4-O5 -159°; C3-C4-C6-C7 -165°; C6-C7-O8-H20 166°; C6-C7-C9-C10 -38° | 0.00
2: C1-O2-C3-C4 -74°; O2-C3-C4-O5 158°; C3-C4-C6-C7 162°; C6-C7-O8-H20 -167°; C6-C7-C9-C10 39° | 0.00
3: C1-O2-C3-C4 -73°; O2-C3-C4-O5 155°; C3-C4-C6-C7 176°; C6-C7-O8-H20 169°; C6-C7-C9-C10 134° | 4.08
4: C1-O2-C3-C4 -74°; O2-C3-C4-O5 0°; C3-C4-C6-C7 159°; C6-C7-O8-H20 -167°; C6-C7-C9-C10 40° | 4.12
5: C1-O2-C3-C4 71°; O2-C3-C4-O5 -150°; C3-C4-C6-C7 31°; C6-C7-O8-H20 -164°; C6-C7-C9-C10 47° | 7.13

**COCC(=O)/C=C(\O)c1cccs1**

1: C1-O2-C3-C4 179°; O2-C3-C4-O5 176°; C3-C4-C6-C7 -179°; C6-C7-O8-H20 0°; C6-C7-C9-C10 177°; hydrogen bond O8-H···O5 1.62 Å | 0.00
2: C1-O2-C3-C4 -77°; O2-C3-C4-O5 161°; C3-C4-C6-C7 -180°; C6-C7-O8-H20 1°; C6-C7-C9-C10 179°; hydrogen bond O8-H···O5 1.63 Å | 0.11
3: C1-O2-C3-C4 -180°; O2-C3-C4-O5 -179°; C3-C4-C6-C7 -180°; C6-C7-O8-H20 0°; C6-C7-C9-C10 1°; hydrogen bond O8-H···O5 1.61 Å | 0.72
4: C1-O2-C3-C4 -78°; O2-C3-C4-O5 163°; C3-C4-C6-C7 -179°; C6-C7-O8-H20 1°; C6-C7-C9-C10 3°; hydrogen bond O8-H···O5 1.61 Å | 1.19
5: C1-O2-C3-C4 76°; O2-C3-C4-O5 -1°; C3-C4-C6-C7 -179°; C6-C7-O8-H20 0°; C6-C7-C9-C10 -175°; hydrogen bond O8-H···O5 1.64 Å | 6.50

**C=C[C@@H](O/C=C\[N+](=O)[O-])c1ccccc1**

1: C1-C2-C3-O4 -2°; C2-C3-O4-C5 -175°; C3-O4-C5-C6 -179°; C5-C6-N7-O8 0°; C2-C3-C10-C11 113° | 0.00
2: C1-C2-C3-O4 121°; C2-C3-O4-C5 -68°; C3-O4-C5-C6 179°; C5-C6-N7-O8 -1°; C2-C3-C10-C11 72° | 1.27
3: C1-C2-C3-O4 121°; C2-C3-O4-C5 -68°; C3-O4-C5-C6 179°; C5-C6-N7-O8 176°; C2-C3-C10-C11 76° | 1.44
4: C1-C2-C3-O4 123°; C2-C3-O4-C5 -167°; C3-O4-C5-C6 -167°; C5-C6-N7-O8 5°; C2-C3-C10-C11 91° | 3.10

**CSC[P@@](C)c1cnnn1CN[C@H]1CCc2cnccc21**

1: C1-S2-C3-P4 -176°; S2-C3-P4-C5 -58°; C3-P4-C6-C7 -124°; N9-N10-C11-N12 92°; N10-C11-N12-C13 -76° | 0.00
2: C1-S2-C3-P4 169°; S2-C3-P4-C5 -64°; C3-P4-C6-C7 -87°; N9-N10-C11-N12 118°; N10-C11-N12-C13 -52° | 1.57
3: C1-S2-C3-P4 97°; S2-C3-P4-C5 -42°; C3-P4-C6-C7 -70°; N9-N10-C11-N12 113°; N10-C11-N12-C13 -54° | 4.50
4: C1-S2-C3-P4 -177°; S2-C3-P4-C5 86°; C3-P4-C6-C7 -86°; N9-N10-C11-N12 125°; N10-C11-N12-C13 -89° | 5.27
5: C1-S2-C3-P4 -169°; S2-C3-P4-C5 79°; C3-P4-C6-C7 -21°; N9-N10-C11-N12 105°; N10-C11-N12-C13 -57° | 5.61